Bond lengths and angles (computed, gas phase, atoms numbered as in the SMILES, hydrogens last):

O=C[C@H](/C=C/[C@@H]1CO1)c1ccco1:

bond: length (Å)
O1=C2: 1.204
C2-C3: 1.528
C3-C4: 1.494
C4=C5: 1.331
C5-C6: 1.479
C6-C7: 1.469
C7-O8: 1.429
C3-C9: 1.494
C9:C10: 1.356
C10:C11: 1.434
C11:C12: 1.353
C12:O13: 1.363
O8-C6: 1.424
O13:C9: 1.364

angle: value (degrees)
O1-C2-C3: 123.8
C2-C3-C4: 111.3
C2-C3-C9: 108.7
C4-C3-C9: 112.2
C3-C4-C5: 123.7
C4-C5-C6: 122.9
C5-C6-C7: 120.8
C5-C6-O8: 116.6
C7-C6-O8: 59.2
C6-C7-O8: 58.9
C7-O8-C6: 62.0
C3-C9-C10: 133.5
C3-C9-O13: 116.1
C10-C9-O13: 110.3

c1nc2c([nH]1)[C@H]1NCCC[C@H]1SC2:

bond: length (Å)
C1:N2: 1.313
N2:C3: 1.379
C3:C4: 1.365
C4:N5: 1.372
C4-C6: 1.491
C6-N7: 1.466
N7-C8: 1.464
C8-C9: 1.523
C9-C10: 1.526
C10-C11: 1.525
C11-S12: 1.816
S12-C13: 1.816
N5:C1: 1.360
C11-C6: 1.540
C13-C3: 1.487

angle: value (degrees)
N2-C1-N5: 112.0
C1-N2-C3: 104.8
N2-C3-C4: 110.6
N2-C3-C13: 123.7
C4-C3-C13: 125.6
C3-C4-N5: 105.4
C3-C4-C6: 130.3
N5-C4-C6: 124.3
C4-N5-C1: 107.1
C4-C6-N7: 109.4
C4-C6-C11: 108.7
N7-C6-C11: 114.4
C6-N7-C8: 113.3
N7-C8-C9: 113.4

CC(C)[C@H](NCN)C(=O)O:

bond: length (Å)
C1-C2: 1.522
C2-C3: 1.524
C2-C4: 1.542
C4-N5: 1.446
N5-C6: 1.465
C6-N7: 1.445
C4-C8: 1.520
C8=O9: 1.204
C8-O10: 1.348

angle: value (degrees)
C1-C2-C3: 111.0
C1-C2-C4: 109.9
C3-C2-C4: 111.5
C2-C4-N5: 112.2
C2-C4-C8: 109.6
N5-C4-C8: 111.7
C4-N5-C6: 113.5
N5-C6-N7: 114.2
C4-C8-O9: 125.2
C4-C8-O10: 112.1
O9-C8-O10: 122.6

C=C(C)CC(=N)OC(F)(F)F:

bond: length (Å)
C1=C2: 1.334
C2-C3: 1.500
C2-C4: 1.502
C4-C5: 1.507
C5=N6: 1.256
C5-O7: 1.382
O7-C8: 1.364
C8-F9: 1.325
C8-F10: 1.323
C8-F11: 1.323

angle: value (degrees)
C1-C2-C3: 122.8
C1-C2-C4: 121.1
C3-C2-C4: 116.1
C2-C4-C5: 112.4
C4-C5-N6: 130.0
C4-C5-O7: 108.6
N6-C5-O7: 121.4
C5-O7-C8: 119.6
O7-C8-F9: 106.2
O7-C8-F10: 112.6
O7-C8-F11: 112.6
F9-C8-F10: 108.2
F9-C8-F11: 108.2
F10-C8-F11: 108.9